**Electron affinities of radicals, computed (gas phase, 298.15 K, ±2 kJ/mol)**

| radical | anion | electron affinity (kJ/mol) |
| --- | --- | --- |
| COC1CCC=CC1[S] | COC1CCC=CC1[S-] | 220 |
| [CH2]S(=O)C1C=CCCC1 | [CH2-]S(=O)C1C=CCCC1 | 172 |
| CS(=O)[C]1C=CCCC1 | CS(=O)[C-]1C=CCCC1 | 136 |